Computed conformers (isolated molecules, atoms numbered as in the SMILES, hydrogens last, ±0.004 eV)

COC(=O)NC[C@@]1(CCO)[C@@H](/C(F)=C\c2ccns2)CCN1C=O

| conformer | shape | energy above the lowest (eV) |
| --- | --- | --- |
| 1 | C1-O2-C3-O4 -2°; O2-C3-N5-C6 179°; C3-N5-C6-C7 94°; N5-C6-C7-C8 -63°; C6-C7-C8-C9 -67°; hydrogen bond O10-H···O4 2.13 Å | 0.000 |
| 2 | C1-O2-C3-O4 2°; O2-C3-N5-C6 -173°; C3-N5-C6-C7 -133°; N5-C6-C7-C8 -56°; C6-C7-C8-C9 -170° | 0.000 |
| 3 | C1-O2-C3-O4 -2°; O2-C3-N5-C6 174°; C3-N5-C6-C7 102°; N5-C6-C7-C8 -65°; C6-C7-C8-C9 -67° | 0.089 |
| 4 | C1-O2-C3-O4 1°; O2-C3-N5-C6 -175°; C3-N5-C6-C7 -98°; N5-C6-C7-C8 60°; C6-C7-C8-C9 67°; hydrogen bond O10-H···O4 2.02 Å | 0.094 |

COC(=O)NC[C@@]1(CCO)[C@H](/C(F)=C/c2ccns2)CCN1C=O

| conformer | shape | energy above the lowest (eV) |
| --- | --- | --- |
| 1 | C1-O2-C3-O4 2°; O2-C3-N5-C6 -176°; C3-N5-C6-C7 -110°; N5-C6-C7-C8 -39°; C6-C7-C8-C9 -64°; hydrogen bond O10-H···O24 1.95 Å | 0.000 |
| 2 | C1-O2-C3-O4 -8°; O2-C3-N5-C6 -172°; C3-N5-C6-C7 89°; N5-C6-C7-C8 55°; C6-C7-C8-C9 47°; hydrogen bond N5-H···O10 2.14 Å | 0.259 |
| 3 | C1-O2-C3-O4 0°; O2-C3-N5-C6 172°; C3-N5-C6-C7 100°; N5-C6-C7-C8 164°; C6-C7-C8-C9 -73° | 0.264 |
| 4 | C1-O2-C3-O4 0°; O2-C3-N5-C6 -4°; C3-N5-C6-C7 107°; N5-C6-C7-C8 176°; C6-C7-C8-C9 -79° | 0.288 |
| 5 | C1-O2-C3-O4 -1°; O2-C3-N5-C6 -178°; C3-N5-C6-C7 93°; N5-C6-C7-C8 -59°; C6-C7-C8-C9 -68°; hydrogen bond O10-H···O4 2.14 Å | 0.307 |

COC(=O)NC[C@@]1(CCO)[C@H](/C(F)=C\c2ccns2)CCN1C=O

| conformer | shape | energy above the lowest (eV) |
| --- | --- | --- |
| 1 | C1-O2-C3-O4 0°; O2-C3-N5-C6 -170°; C3-N5-C6-C7 -87°; N5-C6-C7-C8 -162°; C6-C7-C8-C9 -154°; hydrogen bond O10-H···O24 1.95 Å | 0.000 |
| 2 | C1-O2-C3-O4 0°; O2-C3-N5-C6 -171°; C3-N5-C6-C7 -90°; N5-C6-C7-C8 -172°; C6-C7-C8-C9 46° | 0.059 |
| 3 | C1-O2-C3-O4 1°; O2-C3-N5-C6 -180°; C3-N5-C6-C7 99°; N5-C6-C7-C8 176°; C6-C7-C8-C9 -158° | 0.062 |
| 4 | C1-O2-C3-O4 1°; O2-C3-N5-C6 -178°; C3-N5-C6-C7 -87°; N5-C6-C7-C8 -58°; C6-C7-C8-C9 13°; hydrogen bond O10-H···O24 2.09 Å | 0.118 |
| 5 | C1-O2-C3-O4 -1°; O2-C3-N5-C6 -170°; C3-N5-C6-C7 -86°; N5-C6-C7-C8 -163°; C6-C7-C8-C9 -155° | 0.166 |

COC(=O)NC[C@@]1(O)C[C@@H]2CCC[C@@H](C)CC[C@H]2C1

| conformer | shape | energy above the lowest (eV) |
| --- | --- | --- |
| 1 | C1-O2-C3-O4 3°; O2-C3-N5-C6 -177°; C3-N5-C6-C7 -83°; N5-C6-C7-O8 62°; C6-C7-O8-H26 5°; hydrogen bond O8-H···O4 1.94 Å | 0.000 |
| 2 | C1-O2-C3-O4 0°; O2-C3-N5-C6 171°; C3-N5-C6-C7 -109°; N5-C6-C7-O8 -55°; C6-C7-O8-H26 -69° | 0.050 |
| 3 | C1-O2-C3-O4 -2°; O2-C3-N5-C6 174°; C3-N5-C6-C7 71°; N5-C6-C7-O8 -80°; C6-C7-O8-H26 38°; hydrogen bond O8-H···O4 1.85 Å | 0.056 |
| 4 | C1-O2-C3-O4 0°; O2-C3-N5-C6 -171°; C3-N5-C6-C7 -163°; N5-C6-C7-O8 -54°; C6-C7-O8-H26 -68° | 0.071 |
| 5 | C1-O2-C3-O4 2°; O2-C3-N5-C6 -172°; C3-N5-C6-C7 -69°; N5-C6-C7-O8 82°; C6-C7-O8-H26 -44°; hydrogen bond O8-H···O4 1.85 Å | 0.072 |